Calculated bond dissociation enthalpies (gas phase, 298.15 K, from a machine-learned potential, ±0.6 kcal/mol)

**CC(C)c1ccc2c(C=O)c[nH]c2c1**

bond: radicals formed; bond dissociation enthalpy (kcal/mol)
- C-C: [CH3] (methyl radical) + C[CH]c1ccc2c(C=O)c[nH]c2c1; 76.0
- C-H: C[C](C)c1ccc2c(C=O)c[nH]c2c1 + [H] (hydrogen atom); 86.7
- C-H: CC(C)c1ccc2c([C]=O)c[nH]c2c1 + [H] (hydrogen atom); 90.0
- N-H: CC(C)c1ccc2c(c1)[N]C=C2C=O + [H] (hydrogen atom); 93.4
- C-C: C[CH]C (isopropyl radical) + O=Cc1c[nH]c2c[c]ccc12; 101.0
- C-H: [CH2]C(C)c1ccc2c(C=O)c[nH]c2c1 + [H] (hydrogen atom); 101.5
- C-C: CC(C)c1ccc2[c]c[nH]c2c1 + [CH]=O (formyl radical); 108.9
- C-H: CC(C)c1[c]cc2c(C=O)c[nH]c2c1 + [H] (hydrogen atom); 112.3
- C-H: CC(C)c1[c]c2[nH]cc(C=O)c2cc1 + [H] (hydrogen atom); 113.3
- C-H: CC(C)c1c[c]c2c(C=O)c[nH]c2c1 + [H] (hydrogen atom); 114.2
- C-H: CC(C)c1ccc2c(C=O)[c][nH]c2c1 + [H] (hydrogen atom); 119.4

**CC(C)c1ccc2c(CO)c[nH]c2c1**

- C-C: [CH3] (methyl radical) + C[CH]c1ccc2c(CO)c[nH]c2c1; 76.2
- C-O: [CH2]c1c[nH]c2cc(C(C)C)ccc12 + [OH] (hydroxyl radical); 81.4
- C-H: CC(C)c1ccc2c([CH]O)c[nH]c2c1 + [H] (hydrogen atom); 85.2
- C-H: C[C](C)c1ccc2c(CO)c[nH]c2c1 + [H] (hydrogen atom); 86.4
- N-H: CC(C)c1ccc2c(c1)[N]C=C2CO + [H] (hydrogen atom); 91.0
- C-C: C[CH]C (isopropyl radical) + OCc1c[nH]c2c[c]ccc12; 100.7
- C-H: [CH2]C(C)c1ccc2c(CO)c[nH]c2c1 + [H] (hydrogen atom); 101.5
- O-H: CC(C)c1ccc2c(C[O])c[nH]c2c1 + [H] (hydrogen atom); 105.7
- C-C: CC(C)c1ccc2[c]c[nH]c2c1 + [CH2]O; 107.0
- C-H: CC(C)c1[c]cc2c(CO)c[nH]c2c1 + [H] (hydrogen atom); 112.3
- C-H: CC(C)c1[c]c2[nH]cc(CO)c2cc1 + [H] (hydrogen atom); 113.1
- C-H: CC(C)c1c[c]c2c(CO)c[nH]c2c1 + [H] (hydrogen atom); 113.5
- C-H: CC(C)c1ccc2c(CO)[c][nH]c2c1 + [H] (hydrogen atom); 119.2